Calculated deprotonation enthalpies (gas phase, 298.15 K, machine-learned potential, ±0.5 kcal/mol)

CC=CC(O)C(C)(C)C:

ion formed,atom,deprotonation enthalpy (kcal/mol)
CC=CC([O-])C(C)(C)C,O,370.4

NCc1ncno1:

ion formed,atom,deprotonation enthalpy (kcal/mol)
[NH-]Cc1ncno1,N,382.3

C=C(F)COC=CCN:

ion formed,atom,deprotonation enthalpy (kcal/mol)
C=C(F)COC=CC[NH-],N,389.9

C#CCN=CC[N+](=O)[O-]:

ion formed,atom,deprotonation enthalpy (kcal/mol)
C#CCN=C[CH-][N+](=O)[O-],C,331.5
[C-]#CCN=CC[N+](=O)[O-],C,365.3

CSCN(C)C(C)=O:

ion formed,atom,deprotonation enthalpy (kcal/mol)
[CH2-]C(=O)N(C)CSC,C,369.1

NCc1ccc(O)o1:

ion formed,atom,deprotonation enthalpy (kcal/mol)
NCc1ccc([O-])o1,O,337.4
[NH-]Cc1ccc(O)o1,N,392.3

NC(=O)CCCBr:

ion formed,atom,deprotonation enthalpy (kcal/mol)
[NH-]C(=O)CCCBr,N,355.1
NC(=O)[CH-]CCBr,C,364.9